## Conformers (calculated, isolated molecules, atoms numbered as in the SMILES, hydrogens last, machine-learned potential, ±0.4 kJ/mol)

### COc1ccc(CC[C@H](O)Cl)cc1

| conformer | shape | ΔE (kJ/mol) |
| --- | --- | --- |
| 1 | C1-O2-C3-C4 -180°; C5-C6-C7-C8 -72°; C6-C7-C8-C9 -60°; C7-C8-C9-O10 69°; C8-C9-O10-H24 -49° | 0.00 |
| 2 | C1-O2-C3-C4 -179°; C5-C6-C7-C8 -74°; C6-C7-C8-C9 -60°; C7-C8-C9-O10 -62°; C8-C9-O10-H24 178° | 1.28 |
| 3 | C1-O2-C3-C4 0°; C5-C6-C7-C8 -77°; C6-C7-C8-C9 -59°; C7-C8-C9-O10 -61°; C8-C9-O10-H24 177° | 1.45 |
| 4 | C1-O2-C3-C4 179°; C5-C6-C7-C8 88°; C6-C7-C8-C9 -179°; C7-C8-C9-O10 56°; C8-C9-O10-H24 178° | 4.76 |

### CP(C)[C@H](Cl)CCC(=O)O

| conformer | shape | ΔE (kJ/mol) |
| --- | --- | --- |
| 1 | C1-P2-C4-Cl5 -167°; P2-C4-C6-C7 -176°; C4-C6-C7-C8 68°; C6-C7-C8-O9 6°; C7-C8-O10-H22 -179° | 0.00 |
| 2 | C1-P2-C4-Cl5 52°; P2-C4-C6-C7 -170°; C4-C6-C7-C8 179°; C6-C7-C8-O9 3°; C7-C8-O10-H22 -179° | 1.15 |
| 3 | C1-P2-C4-Cl5 -52°; P2-C4-C6-C7 -60°; C4-C6-C7-C8 -66°; C6-C7-C8-O9 -3°; C7-C8-O10-H22 180° | 2.18 |
| 4 | C1-P2-C4-Cl5 -52°; P2-C4-C6-C7 -64°; C4-C6-C7-C8 -179°; C6-C7-C8-O9 -4°; C7-C8-O10-H22 180° | 4.99 |
| 5 | C1-P2-C4-Cl5 -169°; P2-C4-C6-C7 58°; C4-C6-C7-C8 -178°; C6-C7-C8-O9 4°; C7-C8-O10-H22 -180° | 5.46 |

### CP(C)[C@H](Cl)CCC(C)(C)C

| conformer | shape | ΔE (kJ/mol) |
| --- | --- | --- |
| 1 | C1-P2-C4-Cl5 52°; P2-C4-C6-C7 -168°; C4-C6-C7-C8 176°; C6-C7-C8-C9 -61° | 0.00 |
| 2 | C1-P2-C4-Cl5 52°; P2-C4-C6-C7 -65°; C4-C6-C7-C8 -178°; C6-C7-C8-C9 61° | 2.33 |
| 3 | C1-P2-C4-Cl5 40°; P2-C4-C6-C7 60°; C4-C6-C7-C8 171°; C6-C7-C8-C9 176° | 3.82 |
| 4 | C1-P2-C4-Cl5 -68°; P2-C4-C6-C7 -176°; C4-C6-C7-C8 176°; C6-C7-C8-C9 60° | 3.92 |
| 5 | C1-P2-C4-Cl5 79°; P2-C4-C6-C7 -170°; C4-C6-C7-C8 180°; C6-C7-C8-C9 -61° | 9.50 |

### CP(C)[C@H](Cl)CCOc1ccccc1

| conformer | shape | ΔE (kJ/mol) |
| --- | --- | --- |
| 1 | C1-P2-C4-Cl5 52°; P2-C4-C6-C7 -169°; C4-C6-C7-O8 60°; C6-C7-O8-C9 -179°; C7-O8-C9-C10 179° | 0.00 |
| 2 | C1-P2-C4-Cl5 -50°; P2-C4-C6-C7 -171°; C4-C6-C7-O8 174°; C6-C7-O8-C9 179°; C7-O8-C9-C10 -1° | 4.73 |
| 3 | C1-P2-C4-Cl5 -61°; P2-C4-C6-C7 64°; C4-C6-C7-O8 -76°; C6-C7-O8-C9 177°; C7-O8-C9-C10 2° | 5.67 |
| 4 | C1-P2-C4-Cl5 -50°; P2-C4-C6-C7 -168°; C4-C6-C7-O8 -178°; C6-C7-O8-C9 79°; C7-O8-C9-C10 3° | 6.05 |
| 5 | C1-P2-C4-Cl5 -66°; P2-C4-C6-C7 -170°; C4-C6-C7-O8 57°; C6-C7-O8-C9 70°; C7-O8-C9-C10 -167° | 6.37 |

### CP(C)[C@H](Cl)CCc1ccc(F)cc1

| conformer | shape | ΔE (kJ/mol) |
| --- | --- | --- |
| 1 | C1-P2-C4-Cl5 -51°; P2-C4-C6-C7 -171°; C4-C6-C7-C8 57°; C6-C7-C8-C9 74° | 0.00 |
| 2 | C1-P2-C4-Cl5 -67°; P2-C4-C6-C7 -177°; C4-C6-C7-C8 58°; C6-C7-C8-C9 75° | 3.45 |
| 3 | C1-P2-C4-Cl5 51°; P2-C4-C6-C7 -62°; C4-C6-C7-C8 -59°; C6-C7-C8-C9 -72° | 3.58 |
| 4 | C1-P2-C4-Cl5 52°; P2-C4-C6-C7 -169°; C4-C6-C7-C8 177°; C6-C7-C8-C9 89° | 4.54 |
| 5 | C1-P2-C4-Cl5 -68°; P2-C4-C6-C7 -178°; C4-C6-C7-C8 176°; C6-C7-C8-C9 -95° | 8.79 |

### CP(C)[C@H](Cl)CCc1ccncc1

| conformer | shape | ΔE (kJ/mol) |
| --- | --- | --- |
| 1 | C1-P2-C4-Cl5 -51°; P2-C4-C6-C7 -171°; C4-C6-C7-C8 57°; C6-C7-C8-C9 -105° | 0.00 |
| 2 | C1-P2-C4-Cl5 -167°; P2-C4-C6-C7 -177°; C4-C6-C7-C8 58°; C6-C7-C8-C9 -102° | 3.30 |
| 3 | C1-P2-C4-Cl5 -52°; P2-C4-C6-C7 -62°; C4-C6-C7-C8 -59°; C6-C7-C8-C9 -72° | 3.54 |
| 4 | C1-P2-C4-Cl5 -51°; P2-C4-C6-C7 -169°; C4-C6-C7-C8 177°; C6-C7-C8-C9 -89° | 4.03 |
| 5 | C1-P2-C4-Cl5 -52°; P2-C4-C6-C7 -65°; C4-C6-C7-C8 -178°; C6-C7-C8-C9 -92° | 7.46 |